# Bond lengths and angles of c1c[nH]c(/N=N/c2ncno2)n1 (computed, gas phase, atoms numbered as in the SMILES, hydrogens last)

| bond | length (Å) |
| --- | --- |
| C1:C2 | 1.379 |
| C2:N3 | 1.360 |
| N3:C4 | 1.362 |
| C4-N5 | 1.380 |
| N5=N6 | 1.264 |
| N6-C7 | 1.394 |
| C7:N8 | 1.298 |
| N8:C9 | 1.369 |
| C9:N10 | 1.304 |
| N10:O11 | 1.397 |
| C4:N12 | 1.320 |
| N12:C1 | 1.361 |
| O11:C7 | 1.334 |
| C1-H13 | 1.075 |
| C2-H14 | 1.075 |
| N3-H15 | 1.005 |
| C9-H16 | 1.076 |

| angle | value (degrees) |
| --- | --- |
| C2-C1-N12 | 110.6 |
| C1-C2-N3 | 105.6 |
| C2-N3-C4 | 106.8 |
| N3-C4-N5 | 124.6 |
| N3-C4-N12 | 112.1 |
| N5-C4-N12 | 123.3 |
| C4-N5-N6 | 112.2 |
| N5-N6-C7 | 113.0 |
| N6-C7-N8 | 123.5 |
| N6-C7-O11 | 122.0 |
| N8-C7-O11 | 114.6 |
| C7-N8-C9 | 101.1 |
| N8-C9-N10 | 115.3 |
| C9-N10-O11 | 103.3 |